Computed heats of reaction (gas phase, 298.15 K, ±1 kcal/mol):

reaction,type,heat of reaction (kcal/mol),Gibbs energy of reaction (kcal/mol)
CC(=O)Nc1ccc2ccc(C(=O)O)nc2c1 + water (O) -> acetic acid (CC(=O)O) + Nc1ccc2ccc(C(=O)O)nc2c1,hydrolysis of the C(=O)-N bond,0.2,-1.2
CC(=O)Nc1ccc2ccc(C(=O)O)nc2c1 + chlorine (ClCl) -> CC(=O)Nc1ccc2ccc(C(=O)O)nc2c1Cl + hydrogen chloride (Cl),chlorination of the aromatic ring,-28.8,-28.1
CC(=O)Nc1ccc2ccc(C(=O)O)nc2c1 + methane (C) -> ethane (CC) + O=CNc1ccc2ccc(C(=O)O)nc2c1,exchange of groups with methane,8.9,8.8
CC(=O)Nc1ccc2ccc(C(=O)O)nc2c1 + methanol (CO) -> COC(=O)c1ccc2ccc(NC(C)=O)cc2n1 + water (O),esterification with methanol,-1.5,-0.5
CC(=O)Nc1ccc2ccc(C(C)(C)C)nc2c1 + chlorine (ClCl) -> CC(=O)Nc1ccc2ccc(C(C)(C)CCl)nc2c1 + hydrogen chloride (Cl),chlorination of a saturated carbon,-29.3,-28.3
CC(=O)Nc1ccc2ccc(C(C)(C)C)nc2c1 + chlorine (ClCl) -> CC(=O)Nc1ccc2ccc(C(C)(C)C)nc2c1Cl + hydrogen chloride (Cl),chlorination of the aromatic ring,-29.3,-28.5
CC(=O)Nc1ccc2ccc(C(C)(C)C)nc2c1 + chlorine (ClCl) -> CC(=O)Nc1cc(Cl)c2ccc(C(C)(C)C)nc2c1 + hydrogen chloride (Cl),chlorination of the aromatic ring,-29.1,-28.6
CC(=O)Nc1ccc2ccc(C(C)(C)C)nc2c1 + methane (C) -> ethane (CC) + CC(=O)Nc1ccc2ccc(C(C)C)nc2c1,exchange of groups with methane,4.1,2.5
CC(=O)Nc1ccc2ccc(C(F)(F)F)cc2n1 + nitric acid (O[N+](=O)[O-]) -> CC(=O)Nc1cc([N+](=O)[O-])c2ccc(C(F)(F)F)cc2n1 + water (O),nitration of the aromatic ring with nitric acid,-23.7,-22.4
CC(=O)Nc1ccc2ccc(C(F)(F)F)cc2n1 + methane (C) -> ethane (CC) + O=CNc1ccc2ccc(C(F)(F)F)cc2n1,exchange of groups with methane,9.2,9.0
CC(=O)Nc1ccc2ccc(C(F)(F)F)cc2n1 + water (O) -> acetic acid (CC(=O)O) + Nc1ccc2ccc(C(F)(F)F)cc2n1,hydrolysis of the C(=O)-N bond,0.6,-0.9
CC(=O)Nc1ccc2ccc(C(F)(F)F)cc2n1 + methane (C) -> CC(=O)Nc1ccc2ccc(C)cc2n1 + fluoroform (FC(F)F),exchange of groups with methane,4.8,2.5